Computed reaction enthalpies from bond strengths (isolated molecules, 298.15 K, bond dissociation enthalpies in kcal/mol, machine-learned potential, ±0.6 kcal/mol)

O=C1CCC(c2ccccc2)CC1C(F)(F)F + OO (hydrogen peroxide) -> O=C1CCC(c2ccccc2)CC1O + OC(F)(F)F: ΔH -65.7 kcal/mol
  broken: C-C in O=C1CCC(c2ccccc2)CC1C(F)(F)F 88.5, O-O in OO (hydrogen peroxide) 50.1
  formed: C-O in O=C1CCC(c2ccccc2)CC1O 89.7, C-O in OC(F)(F)F 114.6

O=C1CCC(c2ccccc2)CC1O + Cl (hydrogen chloride) -> O=C1CCC(Cl)CC1O + c1ccccc1 (benzene): ΔH 7.1 kcal/mol
  broken: C-C in O=C1CCC(c2ccccc2)CC1O 101.7, Cl-H in Cl (hydrogen chloride) 103.0
  formed: C-Cl in O=C1CCC(Cl)CC1O 85.0, C-H in c1ccccc1 (benzene) 112.6

O=C1CCCCC1 (cyclohexanone) + Cl (hydrogen chloride) -> O=C1CCCC(Cl)C1 + [H][H] (hydrogen): ΔH 13.2 kcal/mol
  broken: C-H in O=C1CCCCC1 (cyclohexanone) 98.7, Cl-H in Cl (hydrogen chloride) 103.0
  formed: C-Cl in O=C1CCCC(Cl)C1 84.4, H-H in [H][H] (hydrogen) 104.1